**Vibrations of CC(=O)N[C@@H]1C[C@H](CO)CC[C@@H]1CN, C10H20N2O2 (calculated, gas phase, harmonic)**

Vibrational wavenumbers, cm⁻¹: 55, 69, 94, 98, 113, 136, 172, 190, 210, 237, 263, 264, 313, 340, 366, 371, 378, 434, 466, 494, 548, 600, 614, 629, 735, 748, 761, 808, 861, 884, 918, 943, 951, 964, 967, 1004, 1025, 1048, 1058, 1062, 1074, 1101, 1106, 1124, 1145, 1160, 1164, 1201, 1238, 1252, 1283, 1292, 1314, 1330, 1348, 1357, 1372, 1377, 1378, 1390, 1399, 1404, 1411, 1414, 1425, 1433, 1480, 1482, 1491, 1497, 1499, 1508, 1508, 1588, 1679, 1726, 2966, 3005, 3015, 3017, 3029, 3031, 3036, 3054, 3055, 3059, 3074, 3076, 3095, 3098, 3135, 3150, 3475, 3535, 3577, 3847
Zero-point energy: 8.336 eV
Entropy at 298.15 K (vibrations below 60 cm^-1 counted as 60): 502.6 J/(mol K)
Rotational constants (GHz): 0.878, 0.583, 0.426